Geometry, computed (isolated molecules, Å, at the energy minimum):

19
C4H12N2O
N 0.2659 -0.5359 -0.4357
H 1.5682 0.6450 -1.6352
H -0.1817 0.9994 -1.7782
H 0.3924 -0.2870 1.6323
C -0.8665 1.2657 0.9048
H 0.4675 -0.4802 -2.4972
O -0.9783 -1.0987 -0.5472
H -0.5734 2.1082 1.5333
C 0.5650 0.2215 -1.6765
H -2.7663 1.1258 1.6270
H -2.1636 -0.2491 0.9601
H 1.2111 -2.2359 -1.1679
H 0.9828 -2.1907 0.5902
H 2.2707 -1.1936 -0.1624
H -1.1381 1.6736 -0.0747
H 1.2713 0.9388 0.6838
N -1.9446 0.5405 1.5610
C 0.3456 0.3670 0.7639
C 1.2721 -1.6142 -0.2813
SMILES: C[N+](C)([O-])CCN

18
C4H11NOS
O 0.0506 0.5699 -1.4801
H -1.9677 1.7178 -0.4419
H 0.1523 -0.4048 1.6469
H -2.1647 -0.5132 -1.0626
H 2.1434 -1.4966 1.0440
C 1.6448 -1.0205 0.2010
H 2.0657 0.3432 -1.5972
H 1.1537 -1.8021 -0.3737
C 0.6377 -0.0242 0.7456
S 2.9556 -0.2665 -0.7935
H -1.5556 1.3431 1.2640
H -0.4517 2.3274 0.2475
C -1.1667 1.5127 0.2600
H -0.8874 -1.6806 -0.7034
C -1.4202 -0.8130 -0.3336
N -0.4532 0.3091 -0.2338
H -1.8743 -1.0159 0.6358
H 1.1376 0.9141 0.9749
SMILES: C[N+](C)([O-])CCS

29
C7H19NOSi
C 1.8688 0.9117 1.4666
C 0.3251 -0.0848 -1.6318
H 2.4761 1.5114 0.7844
H 0.0173 1.9457 -1.2009
H 0.6780 -3.4178 -1.5253
C 0.8381 -2.4325 -1.9497
C -0.3219 0.9910 -0.7862
H -1.4307 -2.8270 -0.7514
H 1.4076 0.0279 -1.6266
H 2.0706 1.2707 2.4779
H -1.7446 -1.7239 -2.1305
H -1.8502 -1.1368 -0.4401
H -0.0296 -0.0669 -2.6658
H 0.2446 3.5898 0.8925
H 1.8889 -2.1725 -1.8818
Si 0.0557 1.1004 1.0732
H -2.1126 0.2240 1.8789
O 0.5693 -1.5434 0.1791
H -0.2770 3.1156 2.5063
H -0.8262 -0.9790 2.0948
C -1.0665 0.0788 2.1612
H 0.4858 -2.3859 -2.9797
H -1.4071 0.9959 -0.9251
C -1.3447 -1.8108 -1.1204
H -0.9694 0.4070 3.1984
H 2.1766 -0.1275 1.3846
H -1.4283 3.1132 1.1754
N 0.0986 -1.4687 -1.1014
C -0.3921 2.8942 1.4435
SMILES: C[N+](C)([O-])CC[Si](C)(C)C

27
C10H14FNO
H -0.5477 4.4129 0.9853
C -0.3144 0.0890 -0.8104
H -1.9013 -1.8934 -1.5510
H -1.5700 2.2640 0.2561
C 1.6550 1.6278 -0.5345
C -1.8122 -2.4878 -0.6503
C -0.5035 2.4161 0.1506
H -1.3595 0.2347 -1.0845
H -0.9211 -3.0057 1.8094
C 1.4156 3.8016 0.4108
H -1.9347 -3.5361 -0.8992
N -0.4257 -2.3252 -0.1459
H -2.5360 -2.1769 0.1036
F 1.9653 4.9643 0.8009
C 0.0539 3.6229 0.5614
H -0.3618 -4.2457 0.6379
H 0.2129 -0.3315 -1.6657
H -0.8805 -0.6968 1.1381
H 2.2763 0.8534 -0.9655
O 0.4602 -2.6474 -1.1346
H 0.8286 -0.9225 0.6989
H 0.8058 -3.1078 1.3326
C -0.2204 -3.2357 1.0067
C 2.2321 2.8258 -0.1321
H 3.2907 3.0104 -0.2376
C 0.2835 1.4072 -0.4010
C -0.1910 -0.9174 0.3199
SMILES: C[N+](C)([O-])CCc1ccc(F)cc1

4
C2HBr
Br -0.5611 -0.8160 1.9754
C -0.1061 -0.1550 0.3756
H 0.4686 0.6817 -1.6497
C 0.1986 0.2892 -0.7013
SMILES: bromoacetylene (C#CBr)